**Bonds broken and formed (computed, gas phase, 298.15 K, bond dissociation enthalpies in kJ/mol, ±3 kJ/mol)**

OCN1CCN(Cc2ccccc2)CC1 + CCl → CCO + ClN1CCN(Cc2ccccc2)CC1; broken C-N in OCN1CCN(Cc2ccccc2)CC1 346.7, C-Cl in CCl 349.7; formed C-C in CCO 363.9, N-Cl in ClN1CCN(Cc2ccccc2)CC1 248.6; ΔH 696.4 - 612.5 = 83.9 kJ/mol

OCN1CCN(Cl)CC1 + [H][H] → CN1CCN(Cl)CC1 + O; broken C-O in OCN1CCN(Cl)CC1 383.5, H-H in [H][H] 435.4; formed C-H in CN1CCN(Cl)CC1 394.0, O-H in O 496.4; ΔH 818.9 - 890.4 = -71.5 kJ/mol

OCN1CCN(c2ccccc2)CC1 + ClCl → OCN1CCN(c2ccccc2Cl)CC1 + Cl; broken C-H in OCN1CCN(c2ccccc2)CC1 465.8, Cl-Cl in ClCl 242.0; formed C-Cl in OCN1CCN(c2ccccc2Cl)CC1 395.7, H-Cl in Cl 431.1; ΔH 707.8 - 826.8 = -119.0 kJ/mol

SN1CCN(Cc2ccccc2)CC1 + CCl → CCc1ccccc1 + SN1CCN(Cl)CC1; broken C-N in SN1CCN(Cc2ccccc2)CC1 294.5, C-Cl in CCl 349.7; formed C-C in CCc1ccccc1 324.2, N-Cl in SN1CCN(Cl)CC1 242.3; ΔH 644.2 - 566.5 = 77.7 kJ/mol

SN1CCN(S)CC1 + Cl → SN1CCN(S)C(Cl)C1 + [H][H]; broken C-H in SN1CCN(S)CC1 396.6, Cl-H in Cl 431.1; formed C-Cl in SN1CCN(S)C(Cl)C1 335.9, H-H in [H][H] 435.4; ΔH 827.7 - 771.3 = 56.4 kJ/mol